Computed reaction enthalpies from bond strengths (isolated molecules, 298.15 K, bond dissociation enthalpies in kJ/mol, ±3 kJ/mol)

CCN(c1cnc(C(C)CNN)nn1)c1cnns1 + ammonia (N) → methylamine (CN) + CCN(c1cnc(CCNN)nn1)c1cnns1; broken C-C in CCN(c1cnc(C(C)CNN)nn1)c1cnns1 329.8, N-H in ammonia (N) 448.6; formed C-N in methylamine (CN) 352.4, C-H in CCN(c1cnc(CCNN)nn1)c1cnns1 380.3; ΔH 778.4 - 732.7 = 45.7 kJ/mol